## Molecules in contact (computed, gas phase, best geometry found, against the relaxed molecules far apart, ±0.004 eV)

| pair | binding energy (eV) |
| --- | --- |
| C[N+](C)(C)C with CC(=O)O | 0.556 |
| FCCC(Br)Br with S | 0.153 |